## Conformers, calculated (isolated molecules, atoms numbered as in the SMILES, hydrogens last, machine-learned potential, ±0.1 kcal/mol)

### C(#C[C@@H]1NCC[C@H]1/N=C/c1cc[nH]n1)c1ccccc1

conformer	shape	relative energy (kcal/mol)
1	C6-C7-N8-C9 -119°; N8-C9-C10-C11 0°	0.00
2	C6-C7-N8-C9 -133°; N8-C9-C10-C11 2°	0.02
3	C6-C7-N8-C9 -135°; N8-C9-C10-C11 0°	0.37
4	C6-C7-N8-C9 -128°; N8-C9-C10-C11 2°	0.51
5	C6-C7-N8-C9 -127°; N8-C9-C10-C11 2°	0.53

### C(#C[C@@H]1NCC[C@H]1/N=C\c1cc[nH]n1)c1ccccc1

conformer	shape	relative energy (kcal/mol)
1	C6-C7-N8-C9 -159°; N8-C9-C10-C11 -15°	0.00
2	C6-C7-N8-C9 -88°; N8-C9-C10-C11 -172°	0.15
3	C6-C7-N8-C9 -160°; N8-C9-C10-C11 167°	1.00
4	C6-C7-N8-C9 -165°; N8-C9-C10-C11 171°	1.20

### COC(=O)C/C(O)=C\S

conformer	shape	relative energy (kcal/mol)
1	C1-O2-C3-O4 1°; O2-C3-C5-C6 -148°; C3-C5-C6-O7 -47°; C5-C6-O7-H15 27°; C6-C8-S9-H17 -121°; hydrogen bond O7-H···O4 1.85 Å	0.00
2	C1-O2-C3-O4 -1°; O2-C3-C5-C6 145°; C3-C5-C6-O7 49°; C5-C6-O7-H15 -27°; C6-C8-S9-H17 -111°; hydrogen bond O7-H···O4 1.86 Å	0.14
3	C1-O2-C3-O4 -1°; O2-C3-C5-C6 156°; C3-C5-C6-O7 -91°; C5-C6-O7-H15 176°; C6-C8-S9-H17 -72°	2.31

### C[C@@H]1O[C@@]2(C)CNC[C@@H]2C[C@@H]1CCc1cncnc1Cl

conformer	shape	relative energy (kcal/mol)
1	C10-C11-C12-C13 171°; C11-C12-C13-C14 -177°; C12-C13-C14-C15 -98°; C1 on C2 axial; C5 on C4 axial; C6 on C4 equatorial; C8 on C9 equatorial; C12 on C11 equatorial	0.00
2	C10-C11-C12-C13 170°; C11-C12-C13-C14 -65°; C12-C13-C14-C15 100°; C1 on C2 axial; C5 on C4 axial; C6 on C4 equatorial; C8 on C9 equatorial; C12 on C11 equatorial	0.04
3	C10-C11-C12-C13 64°; C11-C12-C13-C14 60°; C12-C13-C14-C15 -103°; C1 on C2 axial; C5 on C4 axial; C6 on C4 equatorial; C8 on C9 equatorial; C12 on C11 equatorial	0.13
4	C10-C11-C12-C13 66°; C11-C12-C13-C14 -179°; C12-C13-C14-C15 -98°; C1 on C2 axial; C5 on C4 axial; C6 on C4 equatorial; C8 on C9 equatorial; C12 on C11 equatorial	0.16
5	C10-C11-C12-C13 73°; C11-C12-C13-C14 67°; C12-C13-C14-C15 75°; C1 on C2 axial; C5 on C4 axial; C6 on C4 equatorial; C8 on C9 equatorial; C12 on C11 equatorial	0.27